Conformers of C[S@@](=O)[C@@H]1C(=O)OC[C@@H]1c1ccco1 (computed, gas phase, atoms numbered as in the SMILES, hydrogens last, from a machine-learned potential, ±0.1 kcal/mol)

| conformer | shape | ΔE (kcal/mol) |
| --- | --- | --- |
| 1 | C1-S2-C4-C5 -63°; C8-C9-C10-C11 -26° | 0.00 |
| 2 | C1-S2-C4-C5 -64°; C8-C9-C10-C11 -23° | 0.03 |
| 3 | C1-S2-C4-C5 -69°; C8-C9-C10-C11 139° | 1.79 |
| 4 | C1-S2-C4-C5 52°; C8-C9-C10-C11 142° | 3.76 |